## Reaction enthalpies from bond strengths, computed (isolated molecules, 298.15 K, bond dissociation enthalpies in kcal/mol, ±0.5 kcal/mol)

CC(C)(CN)C[N+](=O)[O-] + ammonia, N -> hydrazine, NN + CC(C)(C)C[N+](=O)[O-]: ΔH 27.6 kcal/mol
  broken: N-C in CC(C)(CN)C[N+](=O)[O-] 88.5, N-H in ammonia, N 107.2
  formed: N-N in hydrazine, NN 65.4, C-H in CC(C)(C)C[N+](=O)[O-] 102.7

CCCN(C=O)CCN + hydrogen sulfide, S -> methanethiol, CS + CCN(C=O)CCN: ΔH 4.8 kcal/mol
  broken: C-C in CCCN(C=O)CCN 90.9, S-H in hydrogen sulfide, S 90.9
  formed: C-S in methanethiol, CS 74.4, C-H in CCN(C=O)CCN 102.6

C=CCCC(C)C(N)=O + hydrogen chloride, Cl -> C=CCCl + CC(C)C(N)=O: ΔH 8.1 kcal/mol
  broken: C-C in C=CCCC(C)C(N)=O 76.6, Cl-H in hydrogen chloride, Cl 103.0
  formed: C-Cl in C=CCCl 69.4, C-H in CC(C)C(N)=O 102.1

NCc1cnc(Br)s1 + hydrogen chloride, Cl -> NCCl + Brc1nccs1: ΔH 4.4 kcal/mol
  broken: C-C in NCc1cnc(Br)s1 101.8, Cl-H in hydrogen chloride, Cl 103.0
  formed: C-Cl in NCCl 81.9, C-H in Brc1nccs1 118.5